Calculated positions (pm), a relaxed molecule. Atoms in the order of the SMILES, hydrogens last

atom x y z
C1 -56.7 82.1 322.1
C2 -83.8 69.7 191.1
C3 -224.6 85.4 141.1
C4 26.0 38.1 100.1
C5 25.8 30.8 -34.2
O6 -84.9 69.3 -105.0
C7 -116.1 -6.7 -220.8
C8 144.4 -7.5 -114.7
C9 165.8 -151.7 -155.1
C10 257.3 -86.6 -55.7
H11 -134.7 104.1 393.6
H12 44.0 70.7 359.9
H13 -292.1 101.0 225.0
H14 -256.6 -3.3 86.4
H15 -233.0 169.3 72.3
H16 121.4 20.0 147.8
H17 -207.9 35.8 -260.3
H18 -132.6 -111.6 -195.5
H19 -37.9 -0.2 -296.3
H20 172.0 65.7 -189.6
H21 95.2 -224.0 -116.9
H22 202.7 -171.3 -254.6
H23 357.1 -61.1 -87.8
H24 249.0 -117.9 47.1

SMILES: C=C(C)/C=C(\OC)C1CC1